Electron affinities of radicals (computed, gas phase, 298.15 K, machine-learned potential, ±0.5 kcal/mol)

| radical | anion | electron affinity (kcal/mol) |
| --- | --- | --- |
| [CH2]C(=O)OCNOC(C)=O | [CH2-]C(=O)OCNOC(C)=O | 47.3 |
| [CH2]C(=O)ONCOC(C)=O | [CH2-]C(=O)ONCOC(C)=O | 52.1 |
| [CH2]C(=O)ONCB(O)O | [CH2-]C(=O)ONCB(O)O | 54.9 |
| CC(=O)O[N]CB(O)O | CC(=O)O[N-]CB(O)O | 32.2 |
| CC(=O)ONCB([O])O | CC(=O)ONCB([O-])O | 79.7 |
| [CH2]C(=O)ONCBr | [CH2-]C(=O)ONCBr | 50.1 |
| [CH2]C(=O)ONCC(C)C | [CH2-]C(=O)ONCC(C)C | 46.6 |
| CC(=O)O[N]CC(C)C | CC(=O)O[N-]CC(C)C | 31.0 |